# Computed conformers (isolated molecules, atoms numbered as in the SMILES, hydrogens last, ±0.4 kJ/mol)

## CC(C)(CN)[C@@]1(C(=O)O)CCCN1

conformer  shape                                                                                                                                                        energy above the lowest (kJ/mol)
1          C1-C2-C4-N5 50°; C2-C4-N5-H22 170°; C1-C2-C6-C7 56°; C2-C6-C7-O8 76°; C6-C7-O9-H24 -4°; hydrogen bond O9-H···N13 1.79 Å; hydrogen bond N13-H···N5 1.99 Å     0.0
2          C1-C2-C4-N5 -172°; C2-C4-N5-H22 151°; C1-C2-C6-C7 -60°; C2-C6-C7-O8 74°; C6-C7-O9-H24 -6°; hydrogen bond O9-H···N13 1.80 Å; hydrogen bond N13-H···N5 2.30 Å  8.8
3          C1-C2-C4-N5 -65°; C2-C4-N5-H22 -84°; C1-C2-C6-C7 168°; C2-C6-C7-O8 69°; C6-C7-O9-H24 -5°; hydrogen bond O9-H···N13 1.79 Å                                    9.2
4          C1-C2-C4-N5 52°; C2-C4-N5-H22 71°; C1-C2-C6-C7 -67°; C2-C6-C7-O8 71°; C6-C7-O9-H24 -7°; hydrogen bond O9-H···N13 1.79 Å                                      11.6
5          C1-C2-C4-N5 -177°; C2-C4-N5-H22 84°; C1-C2-C6-C7 72°; C2-C6-C7-O8 81°; C6-C7-O9-H24 179°                                                                     18.2

## CC(C)(CN)[C@@H]1C[C@@H](NN)N[C@H](B(O)O)S1

conformer  shape                                                                                                                                                                                           energy above the lowest (kJ/mol)
1          C1-C2-C4-N5 63°; C2-C4-N5-H25 57°; C1-C2-C6-C7 -179°; C7-C8-N9-N10 -173°; C8-N9-N10-H32 -152°; C2 on C6 equatorial; N9 on C8 axial; B13 on C12 equatorial; hydrogen bond O15-H···N11 2.23 Å     0.0
2          C1-C2-C4-N5 62°; C2-C4-N5-H25 60°; C1-C2-C6-C7 179°; C7-C8-N9-N10 -169°; C8-N9-N10-H32 31°; C2 on C6 equatorial; N9 on C8 axial; B13 on C12 equatorial; hydrogen bond O14-H···N11 2.30 Å        4.7
3          C1-C2-C4-N5 52°; C2-C4-N5-H25 -60°; C1-C2-C6-C7 68°; C7-C8-N9-N10 178°; C8-N9-N10-H32 146°; C2 on C6 equatorial; N9 on C8 axial; B13 on C12 equatorial; hydrogen bond O15-H···N11 2.25 Å        8.1
4          C1-C2-C4-N5 -179°; C2-C4-N5-H25 -174°; C1-C2-C6-C7 163°; C7-C8-N9-N10 -168°; C8-N9-N10-H32 -155°; C2 on C6 equatorial; N9 on C8 axial; B13 on C12 equatorial; hydrogen bond O15-H···N11 2.22 Å  9.8
5          C1-C2-C4-N5 175°; C2-C4-N5-H25 -84°; C1-C2-C6-C7 54°; C7-C8-N9-N10 53°; C8-N9-N10-H32 155°                                                                                                      20.6

## CC(C)(CN)[C@@H]1C[C@H](NN)N[C@@H](B(O)O)S1

conformer  shape                                                                                                                                                    energy above the lowest (kJ/mol)
1          C1-C2-C4-N5 -177°; C2-C4-N5-H25 -55°; C1-C2-C6-C7 61°; C7-C8-N9-N10 -71°; C8-N9-N10-H32 92°; C2 on C6 equatorial; N9 on C8 equatorial; B13 on C12 axial  0.0
2          C1-C2-C4-N5 54°; C2-C4-N5-H25 166°; C1-C2-C6-C7 177°; C7-C8-N9-N10 -178°; C8-N9-N10-H32 97°; C2 on C6 equatorial; N9 on C8 equatorial; B13 on C12 axial  2.3
3          C1-C2-C4-N5 -68°; C2-C4-N5-H25 162°; C1-C2-C6-C7 -68°; C7-C8-N9-N10 -71°; C8-N9-N10-H32 92°; C2 on C6 equatorial; N9 on C8 equatorial; B13 on C12 axial  17.8
4          C1-C2-C4-N5 -69°; C2-C4-N5-H25 -65°; C1-C2-C6-C7 -67°; C7-C8-N9-N10 64°; C8-N9-N10-H32 84°; C2 on C6 equatorial; N9 on C8 equatorial; B13 on C12 axial   28.5

## CC(C)(CN)[C@@H]1C[C@H](NN)N[C@H](B(O)O)S1

conformer  shape                                                                                                                                                                                             energy above the lowest (kJ/mol)
1          C1-C2-C4-N5 -68°; C2-C4-N5-H25 158°; C1-C2-C6-C7 -66°; C7-C8-N9-N10 173°; C8-N9-N10-H32 -161°; C2 on C6 equatorial; N9 on C8 equatorial; B13 on C12 equatorial; hydrogen bond O15-H···N11 2.19 Å  0.0
2          C1-C2-C4-N5 55°; C2-C4-N5-H25 165°; C1-C2-C6-C7 50°; C7-C8-N9-N10 -71°; C8-N9-N10-H32 -96°; C2 on C6 equatorial; N9 on C8 equatorial; B13 on C12 equatorial; hydrogen bond O14-H···N11 2.24 Å     6.8
3          C1-C2-C4-N5 -66°; C2-C4-N5-H25 166°; C1-C2-C6-C7 -67°; C7-C8-N9-N10 69°; C8-N9-N10-H32 -152°; C2 on C6 equatorial; N9 on C8 equatorial; B13 on C12 equatorial                                     11.6
4          C1-C2-C4-N5 -176°; C2-C4-N5-H25 82°; C1-C2-C6-C7 64°; C7-C8-N9-N10 -179°; C8-N9-N10-H32 27°; C2 on C6 equatorial; N9 on C8 equatorial; B13 on C12 equatorial; hydrogen bond N10-H···N11 2.30 Å    19.6
5          C1-C2-C4-N5 -178°; C2-C4-N5-H25 -58°; C1-C2-C6-C7 62°; C7-C8-N9-N10 165°; C8-N9-N10-H32 80°; C2 on C6 equatorial; N9 on C8 equatorial; B13 on C12 equatorial                                      23.3

## CC(C)(CN)[C@@H]1CC[C@@H](CCl)[C@@H](CCO)C1

conformer  shape                                                                                                                                                            energy above the lowest (kJ/mol)
1          C1-C2-C4-N5 -60°; C2-C4-N5-H25 -62°; C1-C2-C6-C7 -52°; C8-C9-C10-Cl11 -178°; C9-C12-C13-C14 179°; C2 on C6 equatorial; C10 on C9 equatorial; C13 on C12 axial    0.0
2          C1-C2-C4-N5 60°; C2-C4-N5-H25 59°; C1-C2-C6-C7 -173°; C8-C9-C10-Cl11 -179°; C9-C12-C13-C14 177°; C2 on C6 equatorial; C10 on C9 equatorial; C13 on C12 axial     1.2
3          C1-C2-C4-N5 66°; C2-C4-N5-H25 -59°; C1-C2-C6-C7 67°; C8-C9-C10-Cl11 -179°; C9-C12-C13-C14 -180°; C2 on C6 equatorial; C10 on C9 equatorial; C13 on C12 axial     2.3
4          C1-C2-C4-N5 65°; C2-C4-N5-H25 -168°; C1-C2-C6-C7 -166°; C8-C9-C10-Cl11 -170°; C9-C12-C13-C14 -103°; C2 on C6 equatorial; C10 on C9 equatorial; C13 on C12 axial  4.1
5          C1-C2-C4-N5 -43°; C2-C4-N5-H25 -173°; C1-C2-C6-C7 74°; C8-C9-C10-Cl11 -177°; C9-C12-C13-C14 173°; C2 on C6 equatorial; C10 on C9 equatorial; C13 on C12 axial    6.5

## CC(C)(CN)[C@@H]1CC[C@@H](CCl)[C@H](CCO)C1

conformer  shape                                                                                                                                                               energy above the lowest (kJ/mol)
1          C1-C2-C4-N5 176°; C2-C4-N5-H25 -172°; C1-C2-C6-C7 60°; C8-C9-C10-Cl11 70°; C9-C12-C13-C14 -180°; C2 on C6 equatorial; C10 on C9 equatorial; C13 on C12 equatorial   0.0
2          C1-C2-C4-N5 -67°; C2-C4-N5-H25 -174°; C1-C2-C6-C7 -61°; C8-C9-C10-Cl11 69°; C9-C12-C13-C14 -178°; C2 on C6 equatorial; C10 on C9 equatorial; C13 on C12 equatorial  3.2
3          C1-C2-C4-N5 66°; C2-C4-N5-H25 173°; C1-C2-C6-C7 -174°; C8-C9-C10-Cl11 68°; C9-C12-C13-C14 -62°; C2 on C6 equatorial; C10 on C9 equatorial; C13 on C12 equatorial    3.4
4          C1-C2-C4-N5 -52°; C2-C4-N5-H25 78°; C1-C2-C6-C7 -168°; C8-C9-C10-Cl11 -60°; C9-C12-C13-C14 -176°; C2 on C6 equatorial; C10 on C9 equatorial; C13 on C12 equatorial  7.2
5          C1-C2-C4-N5 178°; C2-C4-N5-H25 -63°; C1-C2-C6-C7 64°; C8-C9-C10-Cl11 -61°; C9-C12-C13-C14 -177°; C2 on C6 equatorial; C10 on C9 equatorial; C13 on C12 equatorial   9.2